Reaction enthalpies from bond strengths, calculated (gas phase, 298.15 K, bond dissociation enthalpies in kcal/mol, from a machine-learned potential, ±0.5 kcal/mol):

NCCC=C=CO + [H][H] -> CC=C=CO + CN; broken C-C in NCCC=C=CO 69.2, H-H in [H][H] 104.1; formed C-H in CC=C=CO 88.3, C-H in CN 92.7; ΔH 173.3 - 181.0 = -7.7 kcal/mol

O=C(O)CC=C=CC[N+](=O)[O-] + [H][H] -> O=CO + CC=C=CC[N+](=O)[O-]; broken C-C in O=C(O)CC=C=CC[N+](=O)[O-] 79.4, H-H in [H][H] 104.1; formed C-H in O=CO 98.4, C-H in CC=C=CC[N+](=O)[O-] 89.5; ΔH 183.5 - 187.9 = -4.4 kcal/mol

O=C(O)CCC=C=CB(O)O + OO -> O=C(O)CO + OCC=C=CB(O)O; broken C-C in O=C(O)CCC=C=CB(O)O 76.1, O-O in OO 50.1; formed C-O in O=C(O)CO 90.6, C-O in OCC=C=CB(O)O 81.3; ΔH 126.2 - 171.9 = -45.7 kcal/mol